Electron affinities of radicals, computed (gas phase, 298.15 K, ±0.5 kcal/mol):

| radical | anion | electron affinity (kcal/mol) |
| --- | --- | --- |
| CCc1cc(Cl)c(C=N[O])c(C#N)n1 | CCc1cc(Cl)c(C=N[O-])c(C#N)n1 | 58.2 |
| CCc1cc([N]C)c[nH]1 | CCc1cc([N-]C)c[nH]1 | 17.7 |
| CCC1=CC(NC)=C[N]1 | CCc1cc(NC)c[n-]1 | 35.4 |
| CCc1cc([O])ncn1 | CCc1cc([O-])ncn1 | 78.7 |
| CCc1cc([O])sc1COc1ccns1 | CCc1cc([O-])sc1COc1ccns1 | 58.6 |
| CCC1=C(C)[N]C=C1 | CCc1cc[n-]c1C | 44.3 |
| CCc1ccc(C(=O)OC2(C[O])OCC(CO)CO2)cc1 | CCc1ccc(C(=O)OC2(C[O-])OCC(CO)CO2)cc1 | 53.0 |
| CCc1ccc(C(=O)OC2(CO)OCC(C[O])CO2)cc1 | CCc1ccc(C(=O)OC2(CO)OCC(C[O-])CO2)cc1 | 56.2 |